**Calculated enthalpies of isomers (gas phase, 298.15 K)**

**C12H15NO (±0.01 eV)**

isomer: enthalpy above the lowest of these (eV)
- CC(=O)C[N@]1C[C@@H]1c1ccc(C)cc1: 0.000
- CC(=O)C[N@]1C[C@H]1c1ccc(C)cc1: 0.001

**C11H7FN2O2 (±0.03 eV)**

- N#C[C@H]1C(=O)NC(=O)[C@@H]1c1ccc(F)cc1: 0.000
- O=[N+]([O-])c1cccnc1-c1ccc(F)cc1: 3.410
- N#Cc1ccc([C@H]2C(=O)NC(=O)[C@@H]2F)cc1: 0.005

**C7H12F3NO (±0.02 eV)**

- CCC/N=C(\CC(F)(F)F)OC: 1.240
- CC(=O)NC[C@H](C)CC(F)(F)F: 0.000